Bonds broken and formed (computed, gas phase, 298.15 K, bond dissociation enthalpies in kcal/mol, machine-learned potential, ±0.5 kcal/mol)

CS(=O)(=O)C(=O)CC=O + BrBr (bromine) -> O=CBr + CS(=O)(=O)C(=O)CBr: ΔH -6.3 kcal/mol
  broken: C-C in CS(=O)(=O)C(=O)CC=O 74.4, Br-Br in BrBr (bromine) 46.0
  formed: C-Br in O=CBr 67.7, C-Br in CS(=O)(=O)C(=O)CBr 59.0